# Computed conformers (isolated molecules, atoms numbered as in the SMILES, hydrogens last, from a machine-learned potential, ±0.4 kJ/mol)

## C=C/C=C\[C@H](C=O)c1ccc(N)cc1

| conformer | shape | relative energy (kJ/mol) |
| --- | --- | --- |
| 1 | C1-C2-C3-C4 180°; C3-C4-C5-C6 -171°; C4-C5-C6-O7 -5°; C4-C5-C8-C9 -140°; C10-C11-N12-H24 -27° | 0.00 |
| 2 | C1-C2-C3-C4 -178°; C3-C4-C5-C6 -73°; C4-C5-C6-O7 113°; C4-C5-C8-C9 -134°; C10-C11-N12-H24 -157° | 0.46 |
| 3 | C1-C2-C3-C4 -180°; C3-C4-C5-C6 -132°; C4-C5-C6-O7 -9°; C4-C5-C8-C9 71°; C10-C11-N12-H24 -156° | 1.18 |
| 4 | C1-C2-C3-C4 180°; C3-C4-C5-C6 -126°; C4-C5-C6-O7 127°; C4-C5-C8-C9 -7°; C10-C11-N12-H24 157° | 1.35 |

## C=C/C=C/[C@H](C=O)c1ccccc1

| conformer | shape | relative energy (kJ/mol) |
| --- | --- | --- |
| 1 | C1-C2-C3-C4 180°; C3-C4-C5-C6 137°; C4-C5-C6-O7 1°; C4-C5-C8-C9 -108° | 0.00 |
| 2 | C1-C2-C3-C4 180°; C3-C4-C5-C6 -124°; C4-C5-C6-O7 -10°; C4-C5-C8-C9 67° | 1.79 |
| 3 | C1-C2-C3-C4 180°; C3-C4-C5-C6 -125°; C4-C5-C6-O7 -10°; C4-C5-C8-C9 72° | 1.82 |
| 4 | C1-C2-C3-C4 180°; C3-C4-C5-C6 -20°; C4-C5-C6-O7 117°; C4-C5-C8-C9 40° | 1.83 |
| 5 | C1-C2-C3-C4 -179°; C3-C4-C5-C6 133°; C4-C5-C6-O7 66°; C4-C5-C8-C9 -114° | 3.84 |